Computed positions (Å), relaxed molecules. Atoms in the order of the SMILES, hydrogens last

C1: at (-2.450, 0.723, 0.368)
O2: at (-1.033, 0.762, 0.260)
C3: at (-0.466, -0.366, -0.365)
O4: at (-0.831, -1.543, 0.282)
C5: at (1.059, -0.143, -0.316)
C6: at (1.584, 0.604, 0.903)
C7: at (1.437, -0.093, 2.230)
C8: at (1.901, 0.675, 3.437)
O9: at (0.970, -1.211, 2.343)
N10: at (-1.005, -0.486, -1.709)
C11: at (-0.850, 0.706, -2.521)
C12: at (-0.542, -1.660, -2.428)
H13: at (-2.722, 1.544, 1.024)
H14: at (-2.926, 0.851, -0.604)
H15: at (-2.775, -0.221, 0.799)
H16: at (-0.249, -1.632, 1.052)
H17: at (1.538, -1.119, -0.397)
H18: at (1.352, 0.432, -1.195)
H19: at (2.653, 0.803, 0.777)
H20: at (1.105, 1.580, 0.990)
H21: at (1.203, 1.494, 3.618)
H22: at (2.881, 1.118, 3.264)
H23: at (1.926, 0.025, 4.306)
H24: at (-1.150, 1.586, -1.961)
H25: at (0.179, 0.856, -2.881)
H26: at (-1.491, 0.613, -3.396)
H27: at (-1.125, -1.759, -3.343)
H28: at (-0.688, -2.546, -1.821)
H29: at (0.518, -1.590, -2.716)

Bonds of each atom but hydrogen, with their lengths:
C1: O2 1.422, H13 1.086, H14 1.090, H15 1.087
O2: C1 1.422, C3 1.409
C3: O2 1.409, O4 1.392, C5 1.542, N10 1.453
O4: C3 1.392, H16 0.969
C5: C3 1.542, C6 1.523, H17 1.090, H18 1.090
C6: C5 1.523, C7 1.506, H19 1.095, H20 1.091
C7: C6 1.506, C8 1.504, O9 1.217
C8: C7 1.504, H21 1.091, H22 1.089, H23 1.085
O9: C7 1.217
N10: C3 1.453, C11 1.451, C12 1.452
C11: N10 1.451, H24 1.085, H25 1.100, H26 1.089
C12: N10 1.452, H27 1.089, H28 1.084, H29 1.101

Double bond: C7=O9

SMILES: CO[C@](O)(CCC(C)=O)N(C)C

C1: at (-0.297, -2.841, 0.584)
C2: at (-1.145, -2.315, -0.298)
C3: at (-1.985, -3.142, -1.223)
C4: at (-1.351, -0.843, -0.468)
O5: at (-0.537, -0.122, 0.459)
C6: at (-0.518, 1.203, 0.386)
S7: at (-1.365, 2.103, -0.689)
C8: at (0.433, 1.770, 1.396)
C9: at (1.894, 1.604, 0.956)
C10: at (2.176, 2.208, -0.412)
O11: at (1.781, 3.565, -0.501)
H12: at (0.293, -2.222, 1.242)
H13: at (-0.187, -3.913, 0.660)
H14: at (-3.048, -2.975, -1.038)
H15: at (-1.796, -2.877, -2.265)
H16: at (-1.777, -4.202, -1.095)
H17: at (-2.397, -0.572, -0.304)
H18: at (-1.097, -0.527, -1.482)
H19: at (0.277, 1.254, 2.344)
H20: at (0.207, 2.824, 1.530)
H21: at (2.522, 2.093, 1.701)
H22: at (2.158, 0.546, 0.939)
H23: at (3.246, 2.184, -0.605)
H24: at (1.687, 1.617, -1.193)
H25: at (0.825, 3.580, -0.624)

Bonds of each atom but hydrogen, with their lengths:
C1: C2 1.332, H12 1.079, H13 1.080
C2: C1 1.332, C3 1.498, C4 1.496
C3: C2 1.498, H14 1.092, H15 1.092, H16 1.088
C4: C2 1.496, O5 1.429, H17 1.093, H18 1.092
O5: C4 1.429, C6 1.327
C6: O5 1.327, S7 1.638, C8 1.499
S7: C6 1.638
C8: C6 1.499, C9 1.535, H19 1.091, H20 1.086
C9: C8 1.535, C10 1.522, H21 1.090, H22 1.091
C10: C9 1.522, O11 1.416, H23 1.088, H24 1.095
O11: C10 1.416, H25 0.964

Double bonds: C1=C2, C6=S7

SMILES: C=C(C)COC(=S)CCCO

C1: at (-1.809, -1.350, 6.718)
O2: at (-0.886, -0.586, 5.966)
C3: at (-0.928, -0.725, 4.618)
C4: at (-1.806, -1.559, 3.937)
C5: at (-1.753, -1.614, 2.545)
C6: at (-0.842, -0.856, 1.811)
C7: at (-0.838, -0.963, 0.358)
C8: at (-0.019, -0.322, -0.501)
C9: at (-0.098, -0.508, -1.926)
C10: at (0.711, 0.116, -2.812)
C11: at (0.577, -0.122, -4.228)
C12: at (1.271, 0.428, -5.243)
S13: at (2.553, 1.613, -5.087)
C14: at (1.690, 3.155, -5.109)
O15: at (3.184, 1.497, -3.803)
O16: at (3.338, 1.534, -6.284)
C17: at (0.034, -0.020, 2.523)
C18: at (-0.006, 0.046, 3.900)
H19: at (-1.625, -1.102, 7.759)
H20: at (-2.836, -1.093, 6.459)
H21: at (-1.652, -2.419, 6.566)
H22: at (-2.527, -2.164, 4.463)
H23: at (-2.440, -2.265, 2.020)
H24: at (-1.577, -1.641, -0.061)
H25: at (0.739, 0.360, -0.138)
H26: at (-0.853, -1.196, -2.295)
H27: at (1.483, 0.790, -2.467)
H28: at (-0.189, -0.838, -4.510)
H29: at (1.070, 0.166, -6.273)
H30: at (1.030, 3.203, -4.248)
H31: at (1.134, 3.237, -6.039)
H32: at (2.453, 3.928, -5.053)
H33: at (0.756, 0.586, 1.995)
H34: at (0.666, 0.690, 4.449)

Bonds of each atom but hydrogen, with their lengths:
C1: O2 1.415, H19 1.086, H20 1.090, H21 1.091
O2: C1 1.415, C3 1.356
C3: O2 1.356, C4 1.389, C18 1.400
C4: C3 1.389, C5 1.394, H22 1.078
C5: C4 1.394, C6 1.394, H23 1.082
C6: C5 1.394, C7 1.457, C17 1.405
C7: C6 1.457, C8 1.349, H24 1.087
C8: C7 1.349, C9 1.439, H25 1.082
C9: C8 1.439, C10 1.352, H26 1.086
C10: C9 1.352, C11 1.442, H27 1.081
C11: C10 1.442, C12 1.347, H28 1.086
C12: C11 1.347, S13 1.753, H29 1.082
S13: C12 1.753, C14 1.767, O15 1.435, O16 1.434
C14: S13 1.767, H30 1.086, H31 1.087, H32 1.088
O15: S13 1.435
O16: S13 1.434
C17: C6 1.405, C18 1.379, H33 1.080
C18: C3 1.400, C17 1.379, H34 1.081

Double bonds: C7=C8, C9=C10, C11=C12, S13=O15, S13=O16
Aromatic bonds: C3:C4, C3:C18, C4:C5, C5:C6, C6:C17, C17:C18

SMILES: COc1ccc(/C=C/C=C/C=C\S(C)(=O)=O)cc1

N1: at (1.860, -0.894, -2.237)
C2: at (1.328, 0.084, -1.481)
O3: at (1.461, 1.267, -1.778)
C4: at (0.590, -0.366, -0.243)
C5: at (-0.577, 0.561, 0.123)
C6: at (-0.145, 1.747, 0.984)
O7: at (-0.601, 1.942, 2.081)
O8: at (0.766, 2.554, 0.448)
C9: at (-1.688, -0.173, 0.838)
C10: at (-1.460, -1.327, 1.694)
O11: at (-1.988, -1.490, 0.367)
H12: at (2.376, -0.640, -3.060)
H13: at (1.696, -1.861, -2.035)
H14: at (0.195, -1.370, -0.395)
H15: at (1.319, -0.413, 0.569)
H16: at (-0.989, 0.968, -0.804)
H17: at (1.030, 2.222, -0.440)
H18: at (-2.560, 0.433, 1.042)
H19: at (-0.455, -1.705, 1.833)
H20: at (-2.158, -1.538, 2.491)

Bonds of each atom but hydrogen, with their lengths:
N1: C2 1.346, H12 1.004, H13 1.001
C2: N1 1.346, O3 1.227, C4 1.510
O3: C2 1.227
C4: C2 1.510, C5 1.535, H14 1.090, H15 1.092
C5: C4 1.535, C6 1.528, C9 1.511, H16 1.093
C6: C5 1.528, O7 1.204, O8 1.330
O7: C6 1.204
O8: C6 1.330, H17 0.984
C9: C5 1.511, C10 1.455, O11 1.430, H18 1.081
C10: C9 1.455, O11 1.437, H19 1.083, H20 1.080
O11: C9 1.430, C10 1.437

Double bonds: C2=O3, C6=O7

SMILES: NC(=O)C[C@H](C(=O)O)[C@@H]1CO1